**Deprotonation enthalpies (calculated, gas phase, 298.15 K, from a machine-learned potential, ±0.5 kcal/mol)**

C=C(O)COC(F)(F)F

ion formed: atom, deprotonation enthalpy (kcal/mol)
C=C([O-])COC(F)(F)F: O, 344.8

O=C1CCC(S)CC1C1CC1

O=C1CCC([S-])CC1C1CC1: S, 342.4
O=C1CCC(S)C[C-]1C1CC1: C, 359.8
O=C1[CH-]CC(S)CC1C1CC1: C, 362.1